Calculated geometry and vibrations (isolated molecules, Å, at the energy minimum):

C=C[C@@H](CC#N)OC(=O)COc1ccccc1, C13H13NO3:

30
C=C[C@@H](CC#N)OC(=O)COc1ccccc1 C13H13NO3
C -1.350 -0.471 -0.495
C 1.379 -1.345 0.425
C -1.657 1.823 -0.032
H -0.214 3.335 -0.533
C -3.450 3.378 0.676
H 0.268 1.699 -0.996
C 3.627 -1.793 -0.344
H -3.956 3.968 1.425
O -1.653 0.457 0.433
N 1.168 2.039 1.993
H 4.685 -1.574 -0.324
H -1.155 -1.777 1.198
H 0.726 -0.769 1.065
C 0.566 2.166 1.014
H -2.029 2.568 2.002
H 3.809 -3.372 -1.791
H 1.375 -3.854 -1.846
O -0.422 -2.699 -0.515
C -0.210 2.292 -0.218
C 2.747 -1.072 0.448
H -2.321 -2.302 -0.025
C 1.778 -3.083 -1.205
H -3.827 3.428 -0.337
O -1.129 -0.229 -1.649
C -2.402 2.620 0.986
C -1.339 -1.857 0.127
H 3.106 -0.284 1.096
C 3.134 -2.804 -1.168
C 0.900 -2.351 -0.408
H -2.153 1.864 -1.000

Frequencies (harmonic, cm-1): 25, 27, 58, 60, 70, 90, 113, 141, 168, 207, 252, 289, 314, 347, 353, 368, 387, 421, 447, 495, 520, 561, 599, 622, 658, 706, 746, 764, 770, 800, 837, 842, 901, 908, 939, 956, 964, 985, 1002, 1015, 1020, 1041, 1044, 1051, 1060, 1108, 1122, 1170, 1188, 1199, 1218, 1253, 1258, 1299, 1304, 1321, 1341, 1356, 1360, 1378, 1417, 1472, 1475, 1490, 1498, 1533, 1638, 1652, 1702, 1815, 2299, 3063, 3074, 3098, 3121, 3127, 3148, 3171, 3185, 3193, 3204, 3209, 3214, 3245
Zero-point energy: 148.5 kcal/mol
Entropy at 298.15 K (vibrations below 60 cm^-1 counted as 60): 537.5 J/(mol K)
Rotational constants (GHz): 0.882, 0.302, 0.248

C1CC[C@@]23CC[C@@H]2CCC[C@@H]3C1, C12H20:

32
C1CC[C@@]23CC[C@@H]2CCC[C@@H]3C1 C12H20
H 2.327 -0.728 0.090
H -1.934 -3.138 0.868
H -2.341 0.784 -0.839
H -0.089 -0.113 1.821
H 1.067 -0.415 -1.826
H 1.914 2.962 -0.126
C -1.616 -2.098 0.958
C 1.832 -0.313 0.974
C 2.143 1.175 1.083
C 0.050 -0.037 -1.725
H 0.723 1.914 -2.667
C -0.024 1.484 -2.001
H -1.896 -1.766 1.962
C 0.328 -0.524 0.889
H 1.634 1.585 1.961
H 2.268 1.499 -1.014
H -0.401 2.500 -0.011
C 0.193 1.716 -0.486
C -0.100 -1.984 0.814
C -0.320 0.268 -0.244
H -2.179 -1.663 -1.068
H 2.223 -0.856 1.838
H 3.212 1.337 1.231
H -3.415 -1.259 0.104
H -2.090 0.675 0.896
C 1.683 1.896 -0.178
H 0.218 -2.406 -0.145
C -1.837 0.207 -0.061
C -2.339 -1.237 -0.074
H 0.400 -2.561 1.596
H -0.621 -0.685 -2.285
H -1.013 1.784 -2.337

Frequencies (harmonic, cm-1): 125, 150, 190, 251, 265, 304, 334, 365, 381, 406, 425, 476, 488, 532, 577, 618, 719, 806, 820, 834, 855, 862, 897, 908, 920, 931, 941, 957, 990, 992, 1004, 1044, 1053, 1079, 1092, 1102, 1125, 1149, 1162, 1175, 1186, 1191, 1210, 1227, 1249, 1258, 1269, 1280, 1291, 1305, 1321, 1337, 1349, 1363, 1371, 1372, 1380, 1386, 1390, 1392, 1409, 1481, 1487, 1489, 1493, 1493, 1496, 1505, 1505, 1514, 2958, 3011, 3011, 3014, 3016, 3018, 3020, 3028, 3041, 3059, 3060, 3064, 3065, 3070, 3071, 3072, 3075, 3079, 3110, 3126
Zero-point energy: 187.7 kcal/mol
Entropy at 298.15 K (vibrations below 60 cm^-1 counted as 60): 400.6 J/(mol K)
Rotational constants (GHz): 1.469, 0.901, 0.664

C1CC[C@@]23CC[C@@H]2CCC[C@H]3C1, C12H20:

32
C1CC[C@@]23CC[C@@H]2CCC[C@H]3C1 C12H20
H 0.473 -0.427 2.486
H 1.852 3.020 -0.444
H -2.254 -1.908 0.119
C -2.327 -0.891 0.515
H 1.996 -1.582 -0.624
C -0.032 -0.825 1.601
H 1.145 -2.720 1.964
H -0.335 2.483 -1.517
H 2.532 -0.915 0.934
H -3.384 -0.707 0.712
H 1.115 -0.038 -2.429
C 0.994 1.327 0.585
C 1.572 1.988 -0.659
C -0.346 -0.274 -0.872
C 0.208 0.472 -2.089
C -1.794 0.080 -0.535
H -0.359 -1.338 -1.136
H -1.839 -1.547 2.523
C 1.663 -1.215 0.346
C -1.535 -0.773 1.814
H 0.123 1.904 0.917
H -0.514 0.405 -2.906
H -1.870 1.106 -0.162
H -1.783 0.186 2.277
C 0.563 1.924 -1.797
H 0.962 2.397 -2.696
H 2.486 1.465 -0.960
H -2.400 0.026 -1.443
C 0.568 -0.115 0.357
H 1.713 1.351 1.408
C 0.710 -2.111 1.174
H 0.098 -2.747 0.536

Frequencies (harmonic, cm-1): 124, 136, 179, 229, 246, 275, 322, 354, 388, 404, 432, 461, 516, 559, 608, 624, 697, 778, 809, 814, 854, 870, 886, 901, 911, 937, 943, 974, 987, 1014, 1019, 1040, 1046, 1071, 1091, 1105, 1116, 1141, 1159, 1177, 1196, 1203, 1214, 1229, 1251, 1257, 1270, 1286, 1301, 1316, 1332, 1339, 1361, 1370, 1373, 1376, 1384, 1386, 1403, 1404, 1409, 1479, 1484, 1486, 1488, 1495, 1497, 1503, 1507, 1508, 2997, 3004, 3010, 3015, 3016, 3018, 3020, 3024, 3029, 3046, 3053, 3058, 3060, 3064, 3066, 3072, 3076, 3078, 3101, 3121
Zero-point energy: 187.6 kcal/mol
Entropy at 298.15 K (vibrations below 60 cm^-1 counted as 60): 403.5 J/(mol K)
Rotational constants (GHz): 1.422, 0.889, 0.719

C1CC[C@@]23CC[C@H]2CCC[C@@H]3C1, C12H20:

32
C1CC[C@@]23CC[C@H]2CCC[C@@H]3C1 C12H20
C -2.503 0.396 0.519
H 1.103 -2.626 1.463
H -3.227 0.686 1.278
H -1.110 2.029 1.007
H -1.608 -0.120 -1.925
C -0.448 0.195 -0.082
H -0.232 -1.199 -1.736
H 1.500 2.085 -0.036
H -0.928 -2.499 0.307
C -0.580 -0.176 -1.564
C -1.389 1.431 0.139
C -0.954 -1.922 1.233
H -1.046 0.028 1.900
H -1.574 2.085 -0.711
C 0.476 -1.835 1.876
H 0.395 -2.031 2.946
C 1.734 0.954 -1.887
H -3.026 0.034 -0.363
C 0.280 0.821 -2.364
C -1.320 -0.482 0.970
C 1.038 -0.007 0.242
H 0.276 0.544 -3.420
C 1.221 -0.480 1.679
H 1.313 -0.900 -0.339
H -1.637 -2.430 1.915
H 2.286 0.054 -2.175
H 0.880 0.267 2.399
H 2.205 1.789 -2.408
C 1.868 1.109 -0.365
H -0.194 1.803 -2.305
H 2.919 1.040 -0.076
H 2.282 -0.641 1.883

Frequencies (harmonic, cm-1): 106, 159, 174, 245, 250, 301, 312, 352, 391, 443, 465, 481, 540, 551, 568, 605, 710, 770, 821, 824, 827, 842, 857, 887, 923, 933, 936, 968, 971, 1007, 1014, 1034, 1070, 1083, 1096, 1109, 1115, 1155, 1167, 1171, 1181, 1188, 1213, 1228, 1244, 1258, 1265, 1280, 1291, 1301, 1309, 1342, 1350, 1352, 1358, 1363, 1374, 1384, 1393, 1439, 1481, 1486, 1491, 1493, 1499, 1502, 1508, 1511, 1518, 1522, 2945, 2996, 3020, 3022, 3024, 3032, 3033, 3039, 3047, 3059, 3065, 3068, 3070, 3072, 3079, 3080, 3084, 3098, 3120, 3136
Zero-point energy: 187.9 kcal/mol
Entropy at 298.15 K (vibrations below 60 cm^-1 counted as 60): 402.2 J/(mol K)
Rotational constants (GHz): 1.343, 0.928, 0.694